Computed acidities (isolated molecules, 298.15 K, machine-learned potential, ±0.02 eV)

**NCNS(=O)(=O)CCc1ccccc1**

ion formed	atom	deprotonation enthalpy (eV)
NC[N-]S(=O)(=O)CCc1ccccc1	N	14.833
NCNS(=O)(=O)[CH-]Cc1ccccc1	C	15.757

**COCNC(=O)c1cccc(N)c1**

ion formed	atom	deprotonation enthalpy (eV)
COC[N-]C(=O)c1cccc(N)c1	N	15.222
COCNC(=O)c1cccc([NH-])c1	N	15.579

**N#CC1CC1c1cccs1**

ion formed	atom	deprotonation enthalpy (eV)
N#C[C-]1CC1c1cccs1	C	15.905